Calculated isomers (isolated molecules, 298.15 K)

**C7H10O4 (±0.2 kcal/mol)**

isomer: enthalpy above the lowest of these (kcal/mol)
CO/C=C\C(=O)OC[C@@H]1CO1: 5.3
CO/C=C/C(=O)OC[C@@H]1CO1: 0.0

**C9H12NOP (±0.5 kcal/mol)**

CC(=O)C[P@@](C)c1ccncc1: 17.9
CP(C)/C(=N/O)c1ccccc1: 49.4
CP(C)c1ccccc1/C=N/O: 49.6
Cc1cncc(C=O)c1P(C)C: 27.4
CP(C)c1ccccc1C(N)=O: 0.0

**C10H15NS (±0.2 kcal/mol)**

C#CC[C@@H](C=C)S/C=C\N(C)C: 2.8
C#CC[C@@H](C=C)S/C=C/N(C)C: 0.0

**C5H7NO4 (±0.2 kcal/mol)**

N[C@@H]1C[C@@H](C(=O)O)C(=O)O1: 1.2
N[C@@H]1C[C@H](C(=O)O)C(=O)O1: 0.0

**C8H9NO2 (±0.5 kcal/mol)**

CNC(=O)c1cccc(O)c1: 3.3
NCOC(=O)c1ccccc1: 4.5
NCC(=O)c1cccc(O)c1: 15.1
Nc1cccc(C(=O)CO)c1: 12.6
N[C@@H](C(=O)O)c1ccccc1: 1.7
NC(=O)[C@@H](O)c1ccccc1: 0.0

**C6H7ClN2OS (±0.2 kcal/mol)**

CCc1snc(Cl)c1/C=N/O: 0.0
CCc1snc(Cl)c1/C=N\O: 2.4

**C8H12S (±0.19 kcal/mol)**

C#C[C@@H]1CC[C@@H](SC)C1: 0.0
C#C[C@@H]1CC[C@H](SC)C1: 0.0

**C5H9F3O2 (±0.5 kcal/mol)**

COC[C@@H](O)CC(F)(F)F: 19.9
OCCCCOC(F)(F)F: 13.2
CCCOCOC(F)(F)F: 17.3
OCC[C@@H](O)CC(F)(F)F: 9.4
COC(CC(F)(F)F)OC: 25.6
FCCOCOCC(F)F: 41.0
OCC[C@@H](CO)C(F)(F)F: 12.9
OCCC[C@@H](O)C(F)(F)F: 11.5
COC(C)(OC)C(F)(F)F: 26.5
CCCC(O)(O)C(F)(F)F: 3.4
CCC(O)(O)CC(F)(F)F: 0.0
CCOCOCC(F)(F)F: 25.9